Conformers (calculated, isolated molecules, atoms numbered as in the SMILES, hydrogens last, ±0.4 kJ/mol)

**N[C@]12CCC[C@H]1C[C@@H]([C@@H](C(F)F)[C@@H]1CCNC1)CC2**

conformer,shape,energy above the lowest (kJ/mol)
1,H20-N1-C2-C3 -67°; C7-C8-C9-C10 -77°; C8-C9-C10-F11 -66°; C8-C9-C13-C14 -91°; N1 on C2 equatorial; C3 on C2 axial; C5 on C6 equatorial; C9 on C8 equatorial,0.00
2,H20-N1-C2-C3 176°; C7-C8-C9-C10 -86°; C8-C9-C10-F11 46°; C8-C9-C13-C14 -85°; N1 on C2 equatorial; C3 on C2 axial; C5 on C6 equatorial; C9 on C8 equatorial,2.45
3,H20-N1-C2-C3 -68°; C7-C8-C9-C10 82°; C8-C9-C10-F11 -49°; C8-C9-C13-C14 -180°; N1 on C2 equatorial; C3 on C2 axial; C5 on C6 equatorial; C9 on C8 equatorial,4.18
4,H20-N1-C2-C3 -67°; C7-C8-C9-C10 -86°; C8-C9-C10-F11 47°; C8-C9-C13-C14 -86°; N1 on C2 equatorial; C3 on C2 axial; C5 on C6 equatorial; C9 on C8 equatorial,6.07
5,H20-N1-C2-C3 176°; C7-C8-C9-C10 -88°; C8-C9-C10-F11 175°; C8-C9-C13-C14 -85°; N1 on C2 equatorial; C3 on C2 axial; C5 on C6 equatorial; C9 on C8 equatorial,6.29

**N[C@]12CCC[C@H]1CC[C@H]2C#CCCOC(=O)[C@@H]1C[C@@H]2CCCC[C@@H]21**

conformer,shape,energy above the lowest (kJ/mol)
1,H25-N1-C2-C3 -69°; C11-C12-C13-O14 57°; C12-C13-O14-C15 78°; C13-O14-C15-O16 2°; O14-C15-C17-C18 178°,0.00
2,H25-N1-C2-C3 -66°; C11-C12-C13-O14 -68°; C12-C13-O14-C15 -176°; C13-O14-C15-O16 1°; O14-C15-C17-C18 178°,2.24
3,H25-N1-C2-C3 -68°; C11-C12-C13-O14 -176°; C12-C13-O14-C15 -82°; C13-O14-C15-O16 1°; O14-C15-C17-C18 -16°,7.02
4,H25-N1-C2-C3 -65°; C11-C12-C13-O14 178°; C12-C13-O14-C15 179°; C13-O14-C15-O16 0°; O14-C15-C17-C18 180°,7.57
5,H25-N1-C2-C3 175°; C11-C12-C13-O14 178°; C12-C13-O14-C15 179°; C13-O14-C15-O16 0°; O14-C15-C17-C18 -8°,7.84

**N[C@]12CCC[C@H]1CC[C@@H]2C#CCCOC(=O)[C@H]1C[C@H]2CCCC[C@@H]21**

conformer,shape,energy above the lowest (kJ/mol)
1,H25-N1-C2-C3 -177°; C11-C12-C13-O14 59°; C12-C13-O14-C15 -104°; C13-O14-C15-O16 -8°; O14-C15-C17-C18 66°; C18 on C19 equatorial; C17 on C24 equatorial,0.00
2,H25-N1-C2-C3 170°; C11-C12-C13-O14 64°; C12-C13-O14-C15 -104°; C13-O14-C15-O16 -8°; O14-C15-C17-C18 -175°; C18 on C19 equatorial; C17 on C24 equatorial; hydrogen bond N1-H···O16 2.27 Å,1.40
3,H25-N1-C2-C3 176°; C11-C12-C13-O14 52°; C12-C13-O14-C15 74°; C13-O14-C15-O16 5°; O14-C15-C17-C18 93°; C18 on C19 equatorial; C17 on C24 equatorial,4.97
4,H25-N1-C2-C3 -66°; C11-C12-C13-O14 65°; C12-C13-O14-C15 -106°; C13-O14-C15-O16 -4°; O14-C15-C17-C18 -149°; C18 on C19 equatorial; C17 on C24 equatorial,9.08
5,H25-N1-C2-C3 179°; C11-C12-C13-O14 177°; C12-C13-O14-C15 81°; C13-O14-C15-O16 -1°; O14-C15-C17-C18 -58°; C18 on C19 equatorial; C17 on C24 equatorial,12.14

**N[C@]12CCC[C@H]1CC[C@@H]2C#CCCOC(=O)[C@H]1C[C@@H]2CCCC[C@H]21**

conformer,shape,energy above the lowest (kJ/mol)
1,H25-N1-C2-C3 -75°; C11-C12-C13-O14 175°; C12-C13-O14-C15 82°; C13-O14-C15-O16 -2°; O14-C15-C17-C18 177°; C18 on C19 equatorial; C17 on C24 equatorial,0.00
2,H25-N1-C2-C3 -61°; C11-C12-C13-O14 66°; C12-C13-O14-C15 -161°; C13-O14-C15-O16 -2°; O14-C15-C17-C18 -173°; C18 on C19 equatorial; C17 on C24 equatorial,2.70
3,H25-N1-C2-C3 -62°; C11-C12-C13-O14 57°; C12-C13-O14-C15 77°; C13-O14-C15-O16 1°; O14-C15-C17-C18 172°; C18 on C19 equatorial; C17 on C24 equatorial,9.11
4,H25-N1-C2-C3 172°; C11-C12-C13-O14 50°; C12-C13-O14-C15 74°; C13-O14-C15-O16 4°; O14-C15-C17-C18 36°; C18 on C19 equatorial; C17 on C24 equatorial,9.34